# Calculated effects of one substituent (isolated molecules, 298.15 K, machine-learned potential, ±0.02 eV)

## Bond dissociation enthalpy

substituent: molecule, product, bond dissociation enthalpy (eV)
fluoro: CCCC(C)F, [CH2]CC + C[CH]F, 3.954
sulfooxy: CCCC(C)OS(=O)(=O)O, [CH2]CC + C[CH]OS(=O)(=O)O, 3.964
acetyl: CCCC(C)C(C)=O, [CH2]CC + C[CH]C(C)=O, 3.449
methyl: CCCC(C)C, [CH2]CC + C[CH]C, 3.773
acetamido: CCCC(C)NC(C)=O, [CH2]CC + C[CH]NC(C)=O, 3.606
ethynyl: C#CC(C)CCC, C#C[CH]C + [CH2]CC, 3.365
dimethylamino: CCCC(C)N(C)C, [CH2]CC + C[CH]N(C)C, 3.464
carboxy: CCCC(C)C(=O)O, [CH2]CC + C[CH]C(=O)O, 3.548
mercapto: CCCC(C)S, [CH2]CC + C[CH]S, 3.605
methylsulfonyl: CCCC(C)S(C)(=O)=O, [CH2]CC + C[CH]S(C)(=O)=O, 3.873
phenyl: CCCC(C)c1ccccc1, [CH2]CC + C[CH]c1ccccc1, 3.314
aminomethyl: CCCC(C)CN, [CH2]CC + C[CH]CN, 3.791
amino: CCCC(C)N, [CH2]CC + C[CH]N, 3.564
isopropyl: CCCC(C)C(C)C, [CH2]CC + C[CH]C(C)C, 3.723
formyl: CCCC(C)C=O, [CH2]CC + C[CH]C=O, 3.391
chloro: CCCC(C)Cl, [CH2]CC + C[CH]Cl, 3.821
carbamoyl: CCCC(C)C(N)=O, [CH2]CC + C[CH]C(N)=O, 3.585
hydroxy: CCCC(C)O, [CH2]CC + C[CH]O, 3.730
methoxy: CCCC(C)OC, [CH2]CC + C[CH]OC, 3.691
trifluoromethyl: CCCC(C)C(F)(F)F, [CH2]CC + C[CH]C(F)(F)F, 3.894
tert-butyl: CCCC(C)C(C)(C)C, [CH2]CC + C[CH]C(C)(C)C, 3.679
methoxycarbonyl: CCCC(C)C(=O)OC, [CH2]CC + C[CH]C(=O)OC, 3.560
bromo: CCCC(C)Br, [CH2]CC + C[CH]Br, 3.866
cyano: CCCC(C)C#N, [CH2]CC + C[CH]C#N, 3.541
ethyl: CCCC(C)CC, [CH2]CC + C[CH]CC, 3.753
acetoxy: CCCC(C)OC(C)=O, [CH2]CC + C[CH]OC(C)=O, 3.862
methylthio: CCCC(C)SC, [CH2]CC + C[CH]SC, 3.530
benzyl: CCCC(C)Cc1ccccc1, [CH2]CC + C[CH]Cc1ccccc1, 3.813
cyclopropyl: CCCC(C)C1CC1, [CH2]CC + C[CH]C1CC1, 3.722
nitro: CCCC(C)[N+](=O)[O-], [CH2]CC + C[CH][N+](=O)[O-], 3.783
vinyl: C=CC(C)CCC, C=C[CH]C + [CH2]CC, 3.185
hydroxymethyl: CCCC(C)CO, [CH2]CC + C[CH]CO, 3.791

## Deprotonation enthalpy

substituent: molecule, product, deprotonation enthalpy (eV)
hydroxy: COC(=O)CC(O)(OC)OC, COC(=O)[CH-]C(O)(OC)OC, 15.420
2-hydroxyethyl: COC(=O)CC(CCO)(OC)OC, COC(=O)[CH-]C(CCO)(OC)OC, 15.407
carboxy: COC(=O)CC(OC)(OC)C(=O)O, COC(=O)[CH-]C(OC)(OC)C(=O)O, 14.968
silyl: COC(=O)CC([SiH3])(OC)OC, COC(=O)[CH-]C([SiH3])(OC)OC, 15.459
methoxymethyl: COCC(CC(=O)OC)(OC)OC, COCC([CH-]C(=O)OC)(OC)OC, 15.695
H: COC(=O)CC(OC)OC, COC(=O)[CH-]C(OC)OC, 15.768
methyl: COC(=O)CC(C)(OC)OC, COC(=O)[CH-]C(C)(OC)OC, 15.857

## Proton affinity

substituent: molecule, product, proton affinity (eV)
ethyl: CCc1cnc(N(C)C)cn1, CCc1c[nH+]c(N(C)C)cn1, 9.823
trifluoromethyl: CN(C)c1cnc(C(F)(F)F)cn1, CN(C)c1cnc(C(F)(F)F)c[nH+]1, 9.347
methylthio: CSc1cnc(N(C)C)cn1, CSc1c[nH+]c(N(C)C)cn1, 9.703
ethynyl: C#Cc1cnc(N(C)C)cn1, C#Cc1c[nH+]c(N(C)C)cn1, 9.587
acetamido: CC(=O)Nc1cnc(N(C)C)cn1, CC(=O)Nc1c[nH+]c(N(C)C)cn1, 9.849
bromo: CN(C)c1cnc(Br)cn1, CN(C)c1cnc(Br)c[nH+]1, 9.452
vinyl: C=Cc1cnc(N(C)C)cn1, C=Cc1c[nH+]c(N(C)C)cn1, 9.754
H: CN(C)c1cnccn1, CN(C)c1cncc[nH+]1, 9.679
acetoxy: CC(=O)Oc1cnc(N(C)C)cn1, CC(=O)Oc1c[nH+]c(N(C)C)cn1, 9.665
methyl: Cc1cnc(N(C)C)cn1, Cc1c[nH+]c(N(C)C)cn1, 9.800
carbamoyl: CN(C)c1cnc(C(N)=O)cn1, CN(C)c1cnc(C(N)=O)c[nH+]1, 9.573
acetyl: CC(=O)c1cnc(N(C)C)cn1, CC(=O)c1c[nH+]c(N(C)C)cn1, 9.551
methoxy: COc1cnc(N(C)C)cn1, COc1c[nH+]c(N(C)C)cn1, 9.717
formyl: CN(C)c1cnc(C=O)cn1, CN(C)c1cnc(C=O)c[nH+]1, 9.428
methoxycarbonyl: COC(=O)c1cnc(N(C)C)cn1, COC(=O)c1c[nH+]c(N(C)C)cn1, 9.596
chloro: CN(C)c1cnc(Cl)cn1, CN(C)c1cnc(Cl)c[nH+]1, 9.439
methylsulfonyl: CN(C)c1cnc(S(C)(=O)=O)cn1, CN(C)c1cnc(S(C)(=O)=O)c[nH+]1, 9.370
mercapto: CN(C)c1cnc(S)cn1, CN(C)c1cnc(S)c[nH+]1, 9.611
cyclopropyl: CN(C)c1cnc(C2CC2)cn1, CN(C)c1cnc(C2CC2)c[nH+]1, 9.843
aminomethyl: CN(C)c1cnc(CN)cn1, CN(C)c1cnc(CN)c[nH+]1, 9.729
cyano: CN(C)c1cnc(C#N)cn1, CN(C)c1cnc(C#N)c[nH+]1, 9.172
amino: CN(C)c1cnc(N)cn1, CN(C)c1cnc(N)c[nH+]1, 9.831
isopropyl: CC(C)c1cnc(N(C)C)cn1, CC(C)c1c[nH+]c(N(C)C)cn1, 9.841
hydroxymethyl: CN(C)c1cnc(CO)cn1, CN(C)c1cnc(CO)c[nH+]1, 9.807
carboxy: CN(C)c1cnc(C(=O)O)cn1, CN(C)c1cnc(C(=O)O)c[nH+]1, 9.392
hydroxy: CN(C)c1cnc(O)cn1, CN(C)c1cnc(O)c[nH+]1, 9.632
nitro: CN(C)c1cnc([N+](=O)[O-])cn1, CN(C)c1cnc([N+](=O)[O-])c[nH+]1, 9.133
fluoro: CN(C)c1cnc(F)cn1, CN(C)c1cnc(F)c[nH+]1, 9.396
benzyl: CN(C)c1cnc(Cc2ccccc2)cn1, CN(C)c1cnc(Cc2ccccc2)c[nH+]1, 9.900
tert-butyl: CN(C)c1cnc(C(C)(C)C)cn1, CN(C)c1cnc(C(C)(C)C)c[nH+]1, 9.886
phenyl: CN(C)c1cnc(-c2ccccc2)cn1, CN(C)c1cnc(-c2ccccc2)c[nH+]1, 9.794